# Computed enthalpies of isomers (gas phase, 298.15 K)

## C6H11N2P (±0.4 kcal/mol)

isomer	ΔH relative to the lowest isomer listed (kcal/mol)
CP(C)[C@@H]1C[N@@]1CC#N	25.4
CP(C)[C@@H]1N[C@H]1CC#N	16.1
CP(C)[N@@]1C[C@H]1CC#N	12.5
CP(C)N1C=CNC=C1	12.0
CP(C)C/N=C/CC#N	7.0
CP(C)C(=N)CCC#N	0.0

## C10H18N6O2 (±0.3 kcal/mol)

isomer	ΔH relative to the lowest isomer listed (kcal/mol)
C#CON[C@@](C)(CO)[C@](C)(CN)c1nc(N)n[nH]1	2.3
C#CON[C@@](C)(CO)[C@@](C)(CN)c1nc(N)n[nH]1	0.0

## C11H7F4NO2 (±0.8 kcal/mol)

isomer	ΔH relative to the lowest isomer listed (kcal/mol)
O=C1NC(=O)[C@@H](c2ccc(C(F)(F)F)cc2)[C@@H]1F	4.3
O=C1NC(=O)[C@@H](c2ccc(F)cc2)[C@@H]1C(F)(F)F	0.0

## C7H16BBrN2O5 (±0.3 kcal/mol)

isomer	ΔH relative to the lowest isomer listed (kcal/mol)
CO[C@@H](CCO)N(CO)[C@@H]1N[C@]1(Br)B(O)O	2.8
CO[C@@H](CCO)N(CO)[C@H]1N[C@]1(Br)B(O)O	1.0
CO[C@@H](CCO)N(CO)[C@@H]1N[C@@]1(Br)B(O)O	0.8
CO[C@@H](CCO)N(CO)[C@H]1N[C@@]1(Br)B(O)O	0.0

## C7H13NO2 (±0.2 kcal/mol)

isomer	ΔH relative to the lowest isomer listed (kcal/mol)
CC(C)[C@@H]1C[N@]1CC(=O)O	2.5
CC(C)[C@@H]1C[N@@]1CC(=O)O	0.0

## C7H14SSi (±0.4 kcal/mol)

isomer	ΔH relative to the lowest isomer listed (kcal/mol)
C=C[C@@H](CC)S/C=C/[SiH3]	33.6
C[Si](C)(C)[C@H]1[C@@H]2[C@@H](S)[C@@H]21	28.9
C[Si](C)(C)CC=C=CS	14.8
C=CCC(=S)[Si](C)(C)C	4.9
C=C(/C=C/S)[Si](C)(C)C	1.3
C[Si](C)(C)/C=C/C=C\S	0.0

## C8H15NO3 (±0.5 kcal/mol)

isomer	ΔH relative to the lowest isomer listed (kcal/mol)
CCCC(=O)N(C)CC(=O)OC	20.6
CCCN(C)C(=O)COC(C)=O	19.2
CC(=O)CCNC(=O)CCCO	19.0
CC(=O)CCC(=O)NCCCO	17.4
COC(=O)CNC(=O)CC(C)C	11.4
COC(=O)CC(=O)NCC(C)C	10.6
CC(=O)OCNC(=O)CC(C)C	5.2
CC(C)(C)CC(=O)NCC(=O)O	0.0

## C18H18N4O (±0.3 kcal/mol)

isomer	ΔH relative to the lowest isomer listed (kcal/mol)
CNc1c2c(cc3nnoc13)[C@@H](/C=N\c1ccccc1)CCC2	2.3
CNc1c2c(cc3nnoc13)[C@@H](/C=N/c1ccccc1)CCC2	0.0